Reaction thermochemistry (calculated, gas phase, 298.15 K, ±0.6 kcal/mol):

| reaction | type | ΔH (kcal/mol) | ΔG (kcal/mol) |
| --- | --- | --- | --- |
| CC(F)CCC1CC1 + methane (C) → CCCC1CC1 + CCF | exchange of groups with methane | 7.3 | 5.2 |
| CC(F)CCC1CC1 + hydrogen ([H][H]) → CCCCCC(C)F | opening of the three-membered ring with hydrogen | -36.1 | -28.5 |
| CC(F)CCC1CC1 + hydrogen ([H][H]) → CC(C)CCC(C)F | opening of the three-membered ring with hydrogen | -37.3 | -29.2 |
| CC(F)CCC1CC1 + chlorine (ClCl) → CC(F)CCC1(Cl)CC1 + hydrogen chloride (Cl) | chlorination of a saturated carbon | -31.5 | -30.1 |
| COC(CN)=NCC#N + chlorine (ClCl) → COC(=NCC#N)C(N)Cl + hydrogen chloride (Cl) | chlorination of a saturated carbon | -31.2 | -30.8 |
| COC(CN)=NCC#N + methane (C) → hydrogen cyanide (C#N) + CCN=C(CN)OC | exchange of groups with methane | 7.8 | 6.7 |
| COC(CN)=NCC#N + water (O) → COC(CN)=NCC(N)=O | addition of water to the C≡N bond | -20.8 | -10.1 |
| COC(CN)=NCC#N + hydrogen ([H][H]) → COC(CN)NCC#N | hydrogenation of the C=N bond | -14.9 | -6.4 |
| C=CC=CCSC + bromine (BrBr) → CSCC=CC(Br)CBr | addition of bromine to the C=C bond | -25.9 | -14.4 |
| C=CC=CCSC + methane (C) → C=CC=CC + dimethyl sulfide (CSC) | exchange of groups with methane | 4.1 | 2.4 |
| C=CC=CCSC + hydrogen peroxide (OO) → C=CC=CCS(C)=O + water (O) | oxidation of the sulfur atom with hydrogen peroxide | -51.9 | -50.4 |
| C=CC=CCSC + hydrogen ([H][H]) → CCC=CCSC | hydrogenation of the C=C bond | -26.2 | -17.8 |
| O=[N+]([O-])c1cc(C(F)(F)F)on1 + nitric acid (O[N+](=O)[O-]) → O=[N+]([O-])c1noc(C(F)(F)F)c1[N+](=O)[O-] + water (O) | nitration of the aromatic ring with nitric acid | -11.1 | -9.6 |
| O=[N+]([O-])c1cc(C(F)(F)F)on1 + methane (C) → Cc1cc([N+](=O)[O-])no1 + fluoroform (FC(F)F) | exchange of groups with methane | -6.0 | -8.0 |
| O=[N+]([O-])c1cc(C(F)(F)F)on1 + 3 hydrogen ([H][H]) → Nc1cc(C(F)(F)F)on1 + 2 water (O) | reduction of the nitro group with hydrogen | -122.7 | -119.3 |
| O=[N+]([O-])c1cc(C(F)(F)F)on1 + chlorine (ClCl) → O=[N+]([O-])c1noc(C(F)(F)F)c1Cl + hydrogen chloride (Cl) | chlorination of the aromatic ring | -18.6 | -17.9 |
| CC(C)(C)C#CCN(CO)c1nnno1 + chlorine (ClCl) → CC(C)(C#CCN(CO)c1nnno1)CCl + hydrogen chloride (Cl) | chlorination of a saturated carbon | -28.4 | -27.1 |
| CC(C)(C)C#CCN(CO)c1nnno1 + methane (C) → CC#CCN(CO)c1nnno1 + isobutane (CC(C)C) | exchange of groups with methane | 4.3 | 1.5 |
| CC(C)(C)C#CCN(CO)c1nnno1 + methane (C) → C#CCN(CO)c1nnno1 + neopentane (CC(C)(C)C) | exchange of groups with methane | 6.6 | 5.9 |
| CC(C)(C)C#CCN(CO)c1nnno1 + chlorine (ClCl) → CC(C)(C)C#CC(Cl)N(CO)c1nnno1 + hydrogen chloride (Cl) | chlorination of a saturated carbon | -27.0 | -26.4 |
| CCC(C#N)CCCO + methane (C) → CCC(C#N)CC + ethanol (CCO) | exchange of groups with methane | 2.9 | 0.4 |
| CCC(C#N)CCCO + water (O) → CCC(CCCO)C(N)=O | addition of water to the C≡N bond | -16.0 | -3.8 |
| CCC(C#N)CCCO + chlorine (ClCl) → CCC(C#N)CCC(O)Cl + hydrogen chloride (Cl) | chlorination of a saturated carbon | -34.2 | -33.8 |
| CCC(C#N)CCCO → C=CCC(C#N)CC + water (O) | loss of water | 9.1 | -2.5 |